## Enthalpies of isomers of C5H10ClOPS, calculated (isolated molecules, 298.15 K, from a machine-learned potential, ±0.4 kcal/mol)

isomer	ΔH relative to the lowest isomer listed (kcal/mol)
CP(C)CC(=S)OCCl	0.0
CP(C)COC(=S)CCl	4.5